Bond lengths and angles of C=C[C@@H](S/C=C\CO)C1CC1 (calculated, gas phase, atoms numbered as in the SMILES, hydrogens last)

bond: length (Å)
C1=C2: 1.332
C2-C3: 1.492
C3-S4: 1.830
S4-C5: 1.751
C5=C6: 1.337
C6-C7: 1.493
C7-O8: 1.423
C3-C9: 1.506
C9-C10: 1.501
C10-C11: 1.504
C11-C9: 1.500
C1-H12: 1.083
C1-H13: 1.080
C2-H14: 1.085
C3-H15: 1.093
C5-H16: 1.083
C6-H17: 1.083
C7-H18: 1.094
C7-H19: 1.089
O8-H20: 0.959
C9-H21: 1.082
C10-H22: 1.080
C10-H23: 1.079
C11-H24: 1.080
C11-H25: 1.079

angle: value (degrees)
C1-C2-C3: 123.8
C2-C3-S4: 111.3
C2-C3-C9: 112.3
S4-C3-C9: 106.7
C3-S4-C5: 100.0
S4-C5-C6: 124.6
C5-C6-C7: 125.1
C6-C7-O8: 111.6
C3-C9-C10: 118.4
C3-C9-C11: 118.9
C10-C9-C11: 60.2
C9-C10-C11: 59.9
C10-C11-C9: 60.0